Computed reaction enthalpies from bond strengths (gas phase, 298.15 K, bond dissociation enthalpies in kcal/mol, ±0.5 kcal/mol)

CC(C)(C)CC(=O)CBr + hydrogen chloride (Cl) -> CC(C)(C)CCl + O=CCBr; broken C-C in CC(C)(C)CC(=O)CBr 83.0, Cl-H in hydrogen chloride (Cl) 103.0; formed C-Cl in CC(C)(C)CCl 86.1, C-H in O=CCBr 88.7; ΔH 186.0 - 174.8 = 11.2 kcal/mol